Enthalpies of homolysis of OC=CF (calculated, isolated molecules, 298.15 K, ±0.016 eV):

bond,radicals formed,enthalpy of homolysis (eV)
C-F,[CH]=CO + fluorine atom ([F]),5.352
C-H,OC=[C]F + hydrogen atom ([H]),5.083
C-H,O[C]=CF + hydrogen atom ([H]),4.917
C-O,hydroxyl radical ([OH]) + [CH]=CF,4.816
O-H,[O]C=CF + hydrogen atom ([H]),3.606